Conformers, calculated (gas phase, atoms numbered as in the SMILES, hydrogens last, machine-learned potential, ±0.4 kJ/mol)

**C=CCOC(=O)C[C@@H]1CO1**

conformer	shape	relative energy (kJ/mol)
1	C1-C2-C3-O4 117°; C2-C3-O4-C5 80°; C3-O4-C5-O6 1°; O4-C5-C7-C8 -171°; C5-C7-C8-C9 -93°	0.00
2	C1-C2-C3-O4 -124°; C2-C3-O4-C5 -177°; C3-O4-C5-O6 0°; O4-C5-C7-C8 177°; C5-C7-C8-C9 -95°	0.41
3	C1-C2-C3-O4 124°; C2-C3-O4-C5 179°; C3-O4-C5-O6 1°; O4-C5-C7-C8 -178°; C5-C7-C8-C9 -94°	0.49
4	C1-C2-C3-O4 -1°; C2-C3-O4-C5 177°; C3-O4-C5-O6 0°; O4-C5-C7-C8 176°; C5-C7-C8-C9 -97°	0.56

**C=CCOC(=O)CCC**

conformer	shape	relative energy (kJ/mol)
1	C1-C2-C3-O4 -1°; C2-C3-O4-C5 179°; C3-O4-C5-O6 1°; O4-C5-C7-C8 -164°; C5-C7-C8-C9 69°	0.00
2	C1-C2-C3-O4 124°; C2-C3-O4-C5 177°; C3-O4-C5-O6 2°; O4-C5-C7-C8 -163°; C5-C7-C8-C9 69°	0.02
3	C1-C2-C3-O4 -124°; C2-C3-O4-C5 -179°; C3-O4-C5-O6 1°; O4-C5-C7-C8 -165°; C5-C7-C8-C9 69°	0.03
4	C1-C2-C3-O4 0°; C2-C3-O4-C5 179°; C3-O4-C5-O6 0°; O4-C5-C7-C8 -179°; C5-C7-C8-C9 -180°	0.64
5	C1-C2-C3-O4 -124°; C2-C3-O4-C5 -179°; C3-O4-C5-O6 0°; O4-C5-C7-C8 179°; C5-C7-C8-C9 -180°	0.71

**C=CCOC(=O)CCC(=O)O**

conformer	shape	relative energy (kJ/mol)
1	C1-C2-C3-O4 117°; C2-C3-O4-C5 80°; C3-O4-C5-O6 -1°; O4-C5-C7-C8 -161°; C5-C7-C8-C9 66°	0.00
2	C1-C2-C3-O4 125°; C2-C3-O4-C5 178°; C3-O4-C5-O6 1°; O4-C5-C7-C8 167°; C5-C7-C8-C9 -67°	0.37
3	C1-C2-C3-O4 -124°; C2-C3-O4-C5 -178°; C3-O4-C5-O6 0°; O4-C5-C7-C8 167°; C5-C7-C8-C9 -67°	0.76
4	C1-C2-C3-O4 0°; C2-C3-O4-C5 179°; C3-O4-C5-O6 -1°; O4-C5-C7-C8 -170°; C5-C7-C8-C9 68°	0.81
5	C1-C2-C3-O4 -117°; C2-C3-O4-C5 87°; C3-O4-C5-O6 2°; O4-C5-C7-C8 -166°; C5-C7-C8-C9 67°	1.08

**C=CCOC(=O)CCCO**

conformer	shape	relative energy (kJ/mol)
1	C1-C2-C3-O4 -125°; C2-C3-O4-C5 -179°; C3-O4-C5-O6 0°; O4-C5-C7-C8 165°; C5-C7-C8-C9 -78°; hydrogen bond O10-H···O6 2.22 Å	0.00
2	C1-C2-C3-O4 -124°; C2-C3-O4-C5 -174°; C3-O4-C5-O6 1°; O4-C5-C7-C8 177°; C5-C7-C8-C9 -82°; hydrogen bond O10-H···O6 2.11 Å	0.03
3	C1-C2-C3-O4 -125°; C2-C3-O4-C5 -176°; C3-O4-C5-O6 0°; O4-C5-C7-C8 -146°; C5-C7-C8-C9 -72°; hydrogen bond O10-H···O6 1.86 Å	1.73
4	C1-C2-C3-O4 -124°; C2-C3-O4-C5 -179°; C3-O4-C5-O6 2°; O4-C5-C7-C8 95°; C5-C7-C8-C9 67°; hydrogen bond O10-H···O6 2.01 Å	1.98
5	C1-C2-C3-O4 -4°; C2-C3-O4-C5 179°; C3-O4-C5-O6 -2°; O4-C5-C7-C8 -94°; C5-C7-C8-C9 53°	3.16

**C=CCOC(=O)CF**

conformer	shape	relative energy (kJ/mol)
1	C1-C2-C3-O4 -116°; C2-C3-O4-C5 -79°; C3-O4-C5-O6 -1°; O4-C5-C7-F8 179°	0.00
2	C1-C2-C3-O4 1°; C2-C3-O4-C5 -179°; C3-O4-C5-O6 0°; O4-C5-C7-F8 -1°	0.67
3	C1-C2-C3-O4 122°; C2-C3-O4-C5 179°; C3-O4-C5-O6 0°; O4-C5-C7-F8 180°	0.92
4	C1-C2-C3-O4 0°; C2-C3-O4-C5 180°; C3-O4-C5-O6 0°; O4-C5-C7-F8 -180°	1.36
5	C1-C2-C3-O4 124°; C2-C3-O4-C5 -180°; C3-O4-C5-O6 0°; O4-C5-C7-F8 5°	1.51

**C=CCOC(=O)CN(C)C**

conformer	shape	relative energy (kJ/mol)
1	C1-C2-C3-O4 117°; C2-C3-O4-C5 79°; C3-O4-C5-O6 0°; O4-C5-C7-N8 179°; C5-C7-N8-C9 -65°	0.00
2	C1-C2-C3-O4 -123°; C2-C3-O4-C5 -178°; C3-O4-C5-O6 0°; O4-C5-C7-N8 180°; C5-C7-N8-C9 -65°	0.68
3	C1-C2-C3-O4 0°; C2-C3-O4-C5 180°; C3-O4-C5-O6 0°; O4-C5-C7-N8 180°; C5-C7-N8-C9 -65°	0.73
4	C1-C2-C3-O4 -117°; C2-C3-O4-C5 86°; C3-O4-C5-O6 2°; O4-C5-C7-N8 178°; C5-C7-N8-C9 65°	1.13
5	C1-C2-C3-O4 -116°; C2-C3-O4-C5 87°; C3-O4-C5-O6 4°; O4-C5-C7-N8 -173°; C5-C7-N8-C9 -67°	1.18